**Geometry and vibrations of O=C(CO[N+](=O)[O-])OCCc1ccccc1, C10H11NO5, calculated (gas phase, Å, at the energy minimum)**

27
C10H11NO5
C 1.3860 -0.5171 2.9597
H -0.8542 0.9407 -4.0638
C 0.2767 1.4707 2.1841
H -1.5215 -2.5229 1.0172
C -0.5918 0.6896 1.4298
H -2.3524 -1.0784 0.4538
H 1.9435 1.4743 3.5378
H 0.6137 -2.3727 2.2103
O 0.3113 -1.4513 -3.2240
C -0.1326 -0.4868 -2.6605
C -0.0908 0.8905 -3.2905
H -1.3600 1.1626 0.8316
H 2.1515 -0.9924 3.5566
C -0.4778 -0.6997 1.4262
C 0.5187 -1.2939 2.2000
C 1.2682 0.8684 2.9506
O 1.5367 1.5084 -1.4677
O -0.7358 -0.4895 -1.4766
C -0.7868 -1.7723 -0.8194
H -1.4007 -2.4433 -1.4183
H 0.8885 1.0332 -3.7377
H 0.1826 2.5470 2.1645
O 0.2567 3.0906 -0.6971
O -0.4341 1.9630 -2.4208
N 0.5528 2.2006 -1.4380
H 0.2236 -2.1752 -0.7668
C -1.3719 -1.5439 0.5590

Frequencies (harmonic, cm-1): 20, 26, 51, 66, 76, 94, 132, 146, 202, 248, 287, 350, 355, 403, 412, 445, 502, 568, 579, 626, 629, 663, 712, 718, 766, 772, 782, 853, 860, 865, 926, 958, 988, 998, 1007, 1015, 1020, 1037, 1051, 1087, 1094, 1114, 1174, 1200, 1225, 1235, 1277, 1287, 1307, 1334, 1338, 1364, 1378, 1386, 1422, 1460, 1483, 1489, 1512, 1535, 1634, 1655, 1719, 1806, 3050, 3067, 3098, 3100, 3125, 3160, 3166, 3176, 3187, 3198, 3209
Zero-point energy: 546 kJ/mol
Entropy at 298.15 K (vibrations below 60 cm^-1 counted as 60): 509.5 J/(mol K)
Rotational constants (GHz): 0.765, 0.440, 0.323